Computed conformers of C=C[C@@H](F)N/C=C/CCl (gas phase, atoms numbered as in the SMILES, hydrogens last, ±0.1 kcal/mol):

{"conformer": "1", "shape": "C1-C2-C3-F4 -2°; C2-C3-N5-C6 170°; C3-N5-C6-C7 153°; C6-C7-C8-Cl9 -112°", "energy_above_the_lowest_kcal_per_mol": 0.00}
{"conformer": "2", "shape": "C1-C2-C3-F4 -3°; C2-C3-N5-C6 171°; C3-N5-C6-C7 -3°; C6-C7-C8-Cl9 109°", "energy_above_the_lowest_kcal_per_mol": 0.12}
{"conformer": "3", "shape": "C1-C2-C3-F4 -144°; C2-C3-N5-C6 169°; C3-N5-C6-C7 156°; C6-C7-C8-Cl9 114°", "energy_above_the_lowest_kcal_per_mol": 0.47}
{"conformer": "4", "shape": "C1-C2-C3-F4 3°; C2-C3-N5-C6 -54°; C3-N5-C6-C7 -155°; C6-C7-C8-Cl9 110°", "energy_above_the_lowest_kcal_per_mol": 0.60}
{"conformer": "5", "shape": "C1-C2-C3-F4 115°; C2-C3-N5-C6 172°; C3-N5-C6-C7 -1°; C6-C7-C8-Cl9 109°", "energy_above_the_lowest_kcal_per_mol": 0.96}